**Geometry, computed (gas phase, Å, at the energy minimum)**

33
C13H18O2
H -0.7792 -1.7271 -4.4162
C 0.0950 -2.6309 -1.9889
H 0.2182 -1.6016 1.3948
H 2.1371 -1.6736 3.3658
H -1.4963 -0.6973 -3.1791
H -2.6452 2.4020 1.2123
H 1.0976 2.8223 -0.9934
C -2.3288 1.4616 3.0641
H 2.3117 0.9163 4.2150
C 1.6958 0.4513 3.4679
C 0.1628 0.5053 1.9127
C 0.5126 -1.3600 -2.7307
H -1.7129 0.8091 3.6679
H -0.2731 -0.0433 -4.2711
H -1.2120 0.4025 0.3578
O 0.8399 1.2747 2.8088
H 0.8702 -2.9577 -1.2953
H -0.4391 1.2433 -2.2836
C 1.5802 -0.8220 3.0187
C 0.7668 1.8829 -0.5534
C 0.8821 -0.3028 -1.7313
H -3.2077 1.8874 3.5254
H -0.0987 -3.4434 -2.6889
H 1.6535 -0.5867 -1.0186
C -2.0230 1.7380 1.7997
C 0.3464 0.9131 -1.6131
O -0.3064 2.2566 0.3056
H 1.4173 -1.5959 -3.3015
H -0.8169 -2.4506 -1.4172
H 1.5934 1.4636 0.0287
C -0.8512 1.1743 1.0495
C -0.5695 -0.9269 -3.7072
C 0.5793 -0.7844 1.9950

Structure: C=C[C@@H](OC/C=C/C(C)C)c1ccco1

27
C10H13F3O
H 1.2490 1.0690 1.9693
H 1.5886 -1.9867 -0.6299
C 0.1767 0.9286 1.9460
H -0.0844 2.0444 3.8490
C -1.0999 3.0899 -0.5344
F 1.1295 -3.6445 -3.4666
H -1.5873 -0.6056 -1.1873
H 0.8986 2.4900 -0.2797
F 1.6826 -4.5041 -1.5699
C 0.1018 -1.5479 -2.0598
H -2.1471 2.8565 -0.3892
C 1.7350 -3.3821 -2.3038
H 0.2471 -0.4528 3.6820
C -0.4198 0.0209 2.9789
C -0.6169 1.5087 3.0791
H -1.2649 -0.5801 2.6768
O 0.1323 -0.1427 -0.1474
C -0.1487 2.2523 -0.1266
F 3.0309 -3.1640 -2.5744
C -0.4238 0.9544 0.5726
H -0.8626 4.0297 -1.0116
C 1.1326 -2.2320 -1.5774
H -1.5950 1.9039 2.8458
H -0.4866 0.4890 -2.0202
H -0.3317 -1.8220 -3.0131
H -1.5113 0.8162 0.6565
C -0.5247 -0.3890 -1.3651

Structure: C=C[C@@H](OC/C=C/C(F)(F)F)C1CC1

25
C8H11F3O2S
C -0.8549 1.7206 0.2756
C -2.0680 0.8471 0.3063
C 1.8122 -0.9952 1.7966
F -3.6551 -1.5647 2.0802
O 0.3062 1.0591 0.7612
H 1.8551 -0.4205 -2.7090
C 2.7181 0.0341 -2.2245
H 3.3307 -0.7077 -1.7174
H -2.9696 1.2667 -0.1226
C 0.9266 0.2277 -0.1786
F -3.1066 -2.3761 0.1661
S 2.1661 1.2843 -1.0557
H -0.6813 2.1034 -0.7317
C -2.0872 -0.3787 0.8183
H 0.2281 -0.0948 -0.9589
H 1.4977 -0.1965 2.4519
H -1.2119 -0.8302 1.2647
H 1.9000 -1.7399 -0.1648
O 1.3719 2.2590 -1.8449
H 2.3005 -1.8539 2.2325
C 1.5900 -0.9316 0.4845
C -3.3095 -1.2271 0.8297
F -4.3679 -0.6323 0.2733
H -1.0046 2.5805 0.9285
H 3.3136 0.5670 -2.9614

Structure: C=C[C@@H](OC/C=C/C(F)(F)F)[S@@](C)=O

25
C8H11F3O2S
C 1.6787 1.0581 -2.8194
H -0.9140 -2.5458 1.3404
O -0.8674 -0.4477 0.1046
H -2.4107 0.5341 1.7675
C -0.7495 0.0723 -1.2254
H 1.0645 0.2261 0.3787
H -2.2411 1.7989 3.0214
H 1.3198 -0.8822 2.6228
C 0.1759 -0.0673 0.9480
F 2.7111 1.1746 -3.6606
C 0.1992 -0.7851 -2.0062
C -0.1109 -2.2990 2.0189
F 0.7027 1.8510 -3.2753
H -1.5689 0.1686 3.3115
C 0.5145 -1.1263 1.9402
H -0.0098 -1.8476 -1.9719
H 1.8861 -1.0738 -3.2354
H -1.7487 -0.0017 -1.6521
C 1.2570 -0.3753 -2.7040
C -1.7819 0.9276 2.5624
H 0.1772 -3.0284 2.7612
F 2.0717 1.5649 -1.6406
H -0.4672 1.1211 -1.1948
S -0.2511 1.5101 1.8352
O -0.6371 2.4731 0.7730

Structure: C=C[C@@H](OC/C=C\C(F)(F)F)[S@](C)=O

22
C7H8F3NO3
O 0.3385 0.2499 -3.3880
F -0.8033 1.2759 3.3999
C 1.3648 0.9991 0.8164
O -1.7083 0.8994 -3.0554
F 1.2285 1.9925 3.3547
H -2.0657 -3.2266 -0.6363
N -0.6585 0.3831 -2.7093
H 1.9583 1.8630 1.0891
C -1.6295 -1.2475 -1.1592
H -0.3127 -2.6853 -0.3699
H -0.0254 -0.4436 1.4932
H 2.5138 0.1231 -0.7486
H -0.9742 0.7464 -0.6911
O 0.6194 -0.5414 -0.9054
C 0.4596 0.9274 3.1167
C 0.5754 0.4268 1.7181
H 1.3843 1.3465 -1.2935
C -1.3156 -2.4525 -0.6943
H -2.6276 -1.0021 -1.4931
F 0.8056 -0.0204 3.9975
C -0.6382 -0.1317 -1.2490
C 1.5108 0.5178 -0.5924

Structure: C=C[C@@H](OC/C=C/C(F)(F)F)[N+](=O)[O-]

32
C10H17F3OSi
H 3.1469 -0.7140 -1.5142
C -0.5578 -1.9883 0.9123
C -1.6151 -1.5022 1.5638
H 2.9169 -2.8912 0.7134
C 2.9208 0.0601 -0.7794
H -2.1367 -2.0956 2.2999
C -2.9158 3.2213 -1.4068
C 1.5281 0.6991 1.8837
C -2.2326 0.8761 -1.7782
H 2.4429 1.0694 2.3487
H -0.9523 -0.6801 -2.4508
H -1.3250 2.1499 -0.3643
O -0.4147 -0.0557 -0.5612
F -3.5789 3.6141 -0.3086
H 1.0240 1.5420 1.4105
H 3.8685 0.4646 -0.4211
F -2.1662 4.2646 -1.7933
H 0.8784 0.3157 2.6708
Si 1.9067 -0.6221 0.6282
H -0.2075 -2.9922 1.1289
C 0.2491 -1.2288 -0.0928
H 2.3818 0.8607 -1.2863
H -2.9941 0.7834 -2.5422
H -1.9778 -0.5022 1.3675
F -3.8262 3.0146 -2.3633
C -2.0759 2.0250 -1.1303
C -1.4126 -0.3388 -1.5146
H 3.7521 -1.7810 1.7948
C 2.7697 -2.0752 1.4227
H -2.0655 -1.1443 -1.1601
H 0.4720 -1.8888 -0.9447
H 2.1967 -2.4601 2.2669

Structure: C=C[C@@H](OC/C=C/C(F)(F)F)[Si](C)(C)C